## Bond lengths and angles, calculated (gas phase, atoms numbered as in the SMILES, hydrogens last)

### COCCC(=S)OCC1CC1

bond,length (Å)
C1-O2,1.412
O2-C3,1.408
C3-C4,1.530
C4-C5,1.502
C5=S6,1.632
C5-O7,1.327
O7-C8,1.440
C8-C9,1.490
C9-C10,1.500
C10-C11,1.502
C11-C9,1.503
C1-H12,1.092
C1-H13,1.086
C1-H14,1.095
C3-H15,1.096
C3-H16,1.087
C4-H17,1.086
C4-H18,1.092
C8-H19,1.090
C8-H20,1.091
C9-H21,1.081
C10-H22,1.078
C10-H23,1.080
C11-H24,1.078
C11-H25,1.080

angle,value (degrees)
C1-O2-C3,113.1
O2-C3-C4,113.5
C3-C4-C5,111.2
C4-C5-S6,124.4
C4-C5-O7,109.9
S6-C5-O7,125.7
C5-O7-C8,118.4
O7-C8-C9,107.4
C8-C9-C10,118.4
C8-C9-C11,117.8
C10-C9-C11,60.0
C9-C10-C11,60.1
C10-C11-C9,59.9

### COCCC(=S)OCCCl

bond,length (Å)
C1-O2,1.410
O2-C3,1.408
C3-C4,1.518
C4-C5,1.504
C5=S6,1.629
C5-O7,1.336
O7-C8,1.428
C8-C9,1.508
C9-Cl10,1.785
C1-H11,1.094
C1-H12,1.093
C1-H13,1.086
C3-H14,1.096
C3-H15,1.094
C4-H16,1.086
C4-H17,1.092
C8-H18,1.086
C8-H19,1.089
C9-H20,1.085
C9-H21,1.086

angle,value (degrees)
C1-O2-C3,111.5
O2-C3-C4,107.6
C3-C4-C5,110.8
C4-C5-S6,124.6
C4-C5-O7,109.2
S6-C5-O7,126.1
C5-O7-C8,119.1
O7-C8-C9,110.5
C8-C9-Cl10,111.2

### COCCC(=S)OCOc1ccccc1

bond,length (Å)
C1-O2,1.410
O2-C3,1.410
C3-C4,1.518
C4-C5,1.504
C5=S6,1.634
C5-O7,1.326
O7-C8,1.438
C8-O9,1.377
O9-C10,1.378
C10:C11,1.391
C11:C12,1.387
C12:C13,1.393
C13:C14,1.388
C14:C15,1.394
C15:C10,1.390
C1-H16,1.094
C1-H17,1.094
C1-H18,1.086
C3-H19,1.095
C3-H20,1.096
C4-H21,1.088
C4-H22,1.089
C8-H23,1.086
C8-H24,1.091
C11-H25,1.080
C12-H26,1.081
C13-H27,1.080
C14-H28,1.081
C15-H29,1.080

angle,value (degrees)
C1-O2-C3,111.5
O2-C3-C4,107.9
C3-C4-C5,109.8
C4-C5-S6,123.9
C4-C5-O7,110.7
S6-C5-O7,125.4
C5-O7-C8,117.6
O7-C8-O9,107.7
C8-O9-C10,117.3
O9-C10-C11,115.3
O9-C10-C15,123.8
C11-C10-C15,120.9
C10-C11-C12,119.6
C11-C12-C13,120.3

### COCCC(=S)OCc1ccc(Cl)cc1

bond,length (Å)
C1-O2,1.410
O2-C3,1.410
C3-C4,1.517
C4-C5,1.504
C5=S6,1.632
C5-O7,1.327
O7-C8,1.437
C8-C9,1.497
C9:C10,1.395
C10:C11,1.387
C11:C12,1.390
C12-Cl13,1.731
C12:C14,1.386
C14:C15,1.392
C15:C9,1.390
C1-H16,1.094
C1-H17,1.094
C1-H18,1.086
C3-H19,1.095
C3-H20,1.096
C4-H21,1.088
C4-H22,1.089
C8-H23,1.090
C8-H24,1.091
C10-H25,1.082
C11-H26,1.080
C14-H27,1.080
C15-H28,1.082

angle,value (degrees)
C1-O2-C3,111.3
O2-C3-C4,108.1
C3-C4-C5,110.1
C4-C5-S6,123.9
C4-C5-O7,110.3
S6-C5-O7,125.7
C5-O7-C8,118.3
O7-C8-C9,107.2
C8-C9-C10,120.0
C8-C9-C15,120.8
C10-C9-C15,119.3
C9-C10-C11,120.6
C10-C11-C12,119.2
C11-C12-Cl13,119.3

### COCCOC(=S)CCC(C)=O

bond,length (Å)
C1-O2,1.412
O2-C3,1.411
C3-C4,1.505
C4-O5,1.435
O5-C6,1.332
C6=S7,1.631
C6-C8,1.508
C8-C9,1.521
C9-C10,1.515
C10-C11,1.504
C10=O12,1.212
C1-H13,1.087
C1-H14,1.093
C1-H15,1.094
C3-H16,1.094
C3-H17,1.097
C4-H18,1.088
C4-H19,1.087
C8-H20,1.092
C8-H21,1.086
C9-H22,1.090
C9-H23,1.094
C11-H24,1.086
C11-H25,1.089
C11-H26,1.092

angle,value (degrees)
C1-O2-C3,111.1
O2-C3-C4,108.3
C3-C4-O5,109.4
C4-O5-C6,119.2
O5-C6-S7,126.3
O5-C6-C8,110.0
S7-C6-C8,123.7
C6-C8-C9,113.3
C8-C9-C10,112.8
C9-C10-C11,116.3
C9-C10-O12,121.5
C11-C10-O12,122.2

### COCCOC(=S)CCCl

bond,length (Å)
C1-O2,1.409
O2-C3,1.405
C3-C4,1.501
C4-O5,1.434
O5-C6,1.324
C6=S7,1.631
C6-C8,1.508
C8-C9,1.515
C9-Cl10,1.787
C1-H11,1.086
C1-H12,1.094
C1-H13,1.094
C3-H14,1.097
C3-H15,1.096
C4-H16,1.090
C4-H17,1.089
C8-H18,1.088
C8-H19,1.091
C9-H20,1.085
C9-H21,1.085

angle,value (degrees)
C1-O2-C3,111.6
O2-C3-C4,108.8
C3-C4-O5,107.1
C4-O5-C6,118.1
O5-C6-S7,126.0
O5-C6-C8,110.4
S7-C6-C8,123.7
C6-C8-C9,112.1
C8-C9-Cl10,110.8